**Isomers of C7H13NO (calculated, isolated molecules, 298.15 K, machine-learned potential, ±0.8 kJ/mol)**

isomer: enthalpy above the lowest of these (kJ/mol)
- CC(=O)[C@H]1C[C@H](C)CN1: 0.3
- CC(=O)[C@H]1C[C@@H](C)CN1: 0.0